# Vibrations, calculated (isolated molecules, harmonic)

## COC(=O)[C@H](O)C[C@H]1NCc2nnc(F)nc2N1, C9H12FN5O3

Harmonic vibrations (cm^-1): 22, 42, 61, 72, 96, 110, 145, 149, 175, 213, 231, 267, 271, 344, 345, 374, 418, 428, 444, 462, 492, 511, 533, 571, 590, 620, 685, 692, 732, 758, 776, 791, 812, 864, 889, 912, 958, 988, 1028, 1055, 1082, 1116, 1130, 1139, 1152, 1176, 1186, 1220, 1225, 1262, 1265, 1273, 1313, 1327, 1331, 1356, 1373, 1376, 1389, 1434, 1451, 1462, 1478, 1485, 1489, 1499, 1500, 1507, 1546, 1604, 1634, 1789, 3000, 3023, 3046, 3048, 3073, 3124, 3126, 3160, 3192, 3497, 3563, 3720
Zero-point energy: 6.328 eV
Entropy at 298.15 K (vibrations below 60 cm^-1 counted as 60): 539.1 J/(mol K)
Rotational constants (GHz): 1.109, 0.173, 0.152

## COC(=O)[C@H](O)C[C@@H]1NCc2nnc(F)nc2N1, C9H12FN5O3

Harmonic vibrations (cm^-1): 19, 42, 50, 65, 107, 122, 143, 162, 191, 218, 236, 246, 314, 337, 349, 358, 400, 449, 468, 470, 477, 515, 546, 588, 591, 626, 658, 687, 731, 757, 779, 801, 823, 860, 879, 897, 962, 977, 1024, 1050, 1067, 1094, 1134, 1136, 1154, 1181, 1186, 1220, 1230, 1260, 1270, 1281, 1293, 1330, 1344, 1360, 1366, 1372, 1392, 1441, 1450, 1456, 1475, 1485, 1490, 1498, 1501, 1507, 1546, 1603, 1632, 1787, 2992, 3021, 3045, 3060, 3072, 3125, 3129, 3159, 3192, 3497, 3572, 3731
Zero-point energy: 6.330 eV
Entropy at 298.15 K (vibrations below 60 cm^-1 counted as 60): 535.7 J/(mol K)
Rotational constants (GHz): 0.869, 0.210, 0.190

## COC(=O)[C@H](O)CCc1ncc(B(O)O)nn1, C8H12BN3O5

Harmonic vibrations (cm^-1): 12, 26, 37, 61, 94, 96, 105, 122, 149, 161, 217, 232, 256, 310, 339, 360, 374, 378, 382, 416, 451, 501, 518, 554, 584, 656, 669, 680, 692, 696, 782, 817, 838, 875, 932, 952, 990, 1012, 1021, 1043, 1050, 1066, 1083, 1100, 1143, 1162, 1186, 1200, 1221, 1246, 1269, 1288, 1316, 1321, 1350, 1372, 1394, 1410, 1454, 1461, 1474, 1479, 1487, 1493, 1498, 1508, 1549, 1612, 1787, 3034, 3053, 3059, 3071, 3108, 3120, 3156, 3181, 3188, 3736, 3775, 3858
Zero-point energy: 6.057 eV
Entropy at 298.15 K (vibrations below 60 cm^-1 counted as 60): 554.3 J/(mol K)
Rotational constants (GHz): 1.161, 0.191, 0.181

## COC(=O)[C@H](O)Cc1ccc(N(C)C)cc1, C12H17NO3

Harmonic vibrations (cm^-1): 27, 39, 54, 68, 80, 113, 132, 154, 172, 186, 207, 226, 237, 273, 301, 342, 348, 369, 393, 424, 470, 481, 515, 538, 585, 640, 650, 699, 737, 803, 815, 824, 843, 876, 929, 958, 971, 975, 984, 1030, 1066, 1085, 1112, 1133, 1149, 1158, 1186, 1195, 1198, 1216, 1221, 1244, 1262, 1267, 1300, 1318, 1349, 1364, 1376, 1377, 1436, 1446, 1464, 1478, 1481, 1485, 1496, 1496, 1504, 1505, 1518, 1536, 1566, 1612, 1667, 1795, 2981, 2986, 3057, 3066, 3089, 3090, 3096, 3112, 3134, 3142, 3150, 3170, 3174, 3183, 3219, 3221, 3811
Zero-point energy: 7.576 eV
Entropy at 298.15 K (vibrations below 60 cm^-1 counted as 60): 547.3 J/(mol K)
Rotational constants (GHz): 0.964, 0.303, 0.272